Vibrations (computed, gas phase, harmonic)

Clc1ccccc1CCc1ccccn1, C13H12ClN

Harmonic vibrations (cm^-1): 25, 34, 42, 107, 111, 166, 239, 287, 344, 364, 386, 409, 451, 464, 510, 537, 561, 603, 633, 687, 739, 758, 764, 777, 795, 805, 877, 899, 944, 967, 971, 984, 999, 1009, 1011, 1021, 1059, 1070, 1075, 1113, 1144, 1164, 1175, 1178, 1222, 1229, 1253, 1276, 1303, 1319, 1335, 1365, 1378, 1469, 1475, 1488, 1498, 1512, 1515, 1618, 1619, 1640, 1644, 3056, 3062, 3108, 3117, 3169, 3176, 3185, 3191, 3198, 3204, 3212, 3214
Zero-point energy: 5.908 eV
Entropy at 298.15 K (vibrations below 60 cm^-1 counted as 60): 468.8 J/(mol K)
Rotational constants (GHz): 0.920, 0.385, 0.325

Clc1ccccc1O[C@@]12CCCC[C@@H]1CC[C@@H]1SCS[C@@H]12, C17H21ClOS2

Harmonic vibrations (cm^-1): 21, 35, 49, 62, 92, 119, 143, 152, 159, 186, 206, 210, 251, 277, 293, 315, 333, 358, 392, 400, 422, 445, 462, 465, 494, 526, 553, 581, 587, 630, 651, 696, 704, 714, 740, 763, 764, 770, 796, 810, 841, 864, 876, 878, 884, 901, 914, 946, 959, 960, 991, 996, 1010, 1018, 1057, 1064, 1072, 1083, 1100, 1104, 1117, 1129, 1146, 1158, 1169, 1181, 1183, 1202, 1211, 1230, 1254, 1257, 1271, 1284, 1286, 1310, 1312, 1318, 1323, 1331, 1345, 1364, 1373, 1382, 1386, 1388, 1406, 1418, 1478, 1480, 1484, 1489, 1492, 1497, 1508, 1514, 1520, 1622, 1636, 3024, 3028, 3034, 3039, 3048, 3060, 3062, 3064, 3071, 3076, 3082, 3086, 3089, 3091, 3108, 3111, 3132, 3190, 3202, 3209, 3217
Zero-point energy: 9.523 eV
Entropy at 298.15 K (vibrations below 60 cm^-1 counted as 60): 583.7 J/(mol K)
Rotational constants (GHz): 0.373, 0.194, 0.159

Clc1ccccc1O[C@H]1C[C@@H]2N[C@@H]2C1, C11H12ClNO

Harmonic vibrations (cm^-1): 35, 64, 73, 139, 161, 210, 268, 305, 330, 372, 422, 437, 453, 509, 556, 599, 638, 677, 709, 729, 758, 811, 831, 856, 859, 872, 908, 919, 948, 972, 987, 1011, 1047, 1063, 1070, 1089, 1105, 1112, 1152, 1159, 1166, 1178, 1187, 1247, 1255, 1283, 1306, 1315, 1326, 1336, 1354, 1390, 1401, 1441, 1480, 1484, 1496, 1523, 1625, 1639, 3053, 3062, 3085, 3114, 3121, 3185, 3191, 3195, 3203, 3216, 3225, 3518
Zero-point energy: 5.754 eV
Entropy at 298.15 K (vibrations below 60 cm^-1 counted as 60): 451.4 J/(mol K)
Rotational constants (GHz): 1.217, 0.358, 0.292

Clc1ccccc1Sc1ccc[nH]1, C10H8ClNS

Harmonic vibrations (cm^-1): 33, 49, 68, 134, 183, 208, 276, 295, 348, 427, 447, 476, 493, 528, 546, 630, 660, 668, 727, 735, 753, 768, 819, 881, 884, 892, 947, 970, 1003, 1046, 1053, 1054, 1097, 1137, 1142, 1147, 1176, 1221, 1273, 1276, 1293, 1427, 1451, 1464, 1470, 1488, 1574, 1608, 1624, 3190, 3200, 3210, 3216, 3250, 3263, 3275, 3659
Zero-point energy: 4.224 eV
Entropy at 298.15 K (vibrations below 60 cm^-1 counted as 60): 444.9 J/(mol K)
Rotational constants (GHz): 1.007, 0.471, 0.399

Clc1ccn(C#Cc2ccon2)c1, C9H5ClN2O

Harmonic vibrations (cm^-1): 16, 42, 48, 126, 141, 243, 264, 309, 350, 438, 481, 502, 559, 597, 602, 619, 691, 697, 745, 777, 785, 864, 885, 915, 944, 950, 980, 1018, 1071, 1086, 1149, 1156, 1242, 1272, 1331, 1370, 1417, 1426, 1498, 1553, 1585, 1600, 2343, 3269, 3274, 3288, 3293, 3298
Zero-point energy: 3.292 eV
Entropy at 298.15 K (vibrations below 60 cm^-1 counted as 60): 441.6 J/(mol K)
Rotational constants (GHz): 3.252, 0.217, 0.203

Clc1ccnc(CCc2ncns2)c1, C9H8ClN3S

Harmonic vibrations (cm^-1): 15, 22, 31, 121, 125, 189, 238, 247, 315, 374, 400, 423, 461, 541, 556, 594, 625, 654, 712, 727, 753, 788, 841, 852, 882, 890, 928, 942, 983, 989, 1007, 1020, 1108, 1128, 1138, 1204, 1215, 1246, 1250, 1264, 1300, 1323, 1360, 1365, 1425, 1433, 1482, 1493, 1506, 1535, 1606, 1626, 3063, 3067, 3116, 3127, 3179, 3211, 3223, 3230
Zero-point energy: 4.368 eV
Entropy at 298.15 K (vibrations below 60 cm^-1 counted as 60): 460.1 J/(mol K)
Rotational constants (GHz): 0.815, 0.394, 0.335